Isomers (computed, gas phase, 298.15 K)

C15H22N4S (±1.3 kJ/mol):

isomer: ΔH relative to the lowest isomer listed (kJ/mol)
C#C[C@H]1CCS[C@]1(C)N(C)CCCCc1cncnn1: 0
C#C[C@H]1CCS[C@@]1(C)N(C)CCCCc1cncnn1: 6

C13H25NO (±1 kJ/mol):

CO[C@H]1CCC[C@]2(C(C)(C)C)NCC[C@@H]12: 57
CO[C@H]1CCC[C@@]2(C(C)(C)C)NCC[C@H]12: 51
CO[C@H]1CCC[C@]2(C(C)(C)C)NCC[C@H]12: 7
CO[C@H]1CCC[C@@]2(C(C)(C)C)NCC[C@@H]12: 0

C10H15N3O (±3 kJ/mol):

Cc1ccc(NC(=O)NN(C)C)cc1: 103
CC(=O)Nc1ncc(C(C)(C)C)cn1: 0
O=C(Cn1ccnn1)C1CCCCC1: 170
CC(=O)Nc1cnc(C(C)(C)C)nc1: 20
NCCNC(=O)c1cccc(CN)c1: 42
NCCNC(=O)NCc1ccccc1: 18
CC(C)(c1ccccn1)[C@H](C=O)NN: 199
C(=N\c1conn1)/C1CCCCCC1: 302

C9H18O (±0.8 kJ/mol):

CC(C)[C@H]1CCCO[C@H]1C: 13
CC(C)[C@H]1CCCO[C@@H]1C: 0

C9H17NO2 (±0.9 kJ/mol):

CC(=O)N/C=C\OCC(C)(C)C: 0
CC(=O)N/C=C/OCC(C)(C)C: 11

C8H11N3S (±2 kJ/mol):

NCNC(=S)Nc1ccccc1: 16
Cc1ccc(NC(=S)NN)cc1: 78
NNC(=S)NCc1ccccc1: 88
CNC(=S)Nc1ccc(N)cc1: 0

C11H16O3S (±3 kJ/mol):

CS(=O)(=O)OCCCCc1ccccc1: 20
C[C@H](CCc1ccccc1)OS(C)(=O)=O: 0

C8H11F3O2 (±1 kJ/mol):

O=C(O)C[C@H]1CC[C@@H](C(F)(F)F)C1: 0
O=C(O)C[C@H]1CC[C@H](C(F)(F)F)C1: 1